Isomers (calculated, gas phase, 298.15 K)

**C5H8N2O2 (±0.19 kcal/mol)**

isomer	enthalpy above the lowest of these (kcal/mol)
CO/C(CO)=N/CC#N	0.0
CO/C(CO)=N\CC#N	0.3

**C7H9NO3 (±0.2 kcal/mol)**

isomer	enthalpy above the lowest of these (kcal/mol)
C=C(/C=C\NC(C)=O)C(=O)O	0.0
C=C(/C=C/NC(C)=O)C(=O)O	1.5

**C18H14N4 (±0.9 kcal/mol)**

isomer	enthalpy above the lowest of these (kcal/mol)
c1cncc(CCc2nccc3cnc4ccncc4c23)c1	9.4
CN(c1cccnc1)c1nccc2c1ccc1ccncc12	7.8
Cc1cc2c(/C=N/c3nccc4c[nH]cc34)cccc2cn1	12.8
c1ccc2nc(CNc3cccc4ncncc34)ccc2c1	0.0

**C11H18O (±0.2 kcal/mol)**

isomer	enthalpy above the lowest of these (kcal/mol)
C1C[C@@H]2CC[C@@]23CCOC[C@@H]3C1	1.7
C1C[C@@H]2CC[C@]23CCOC[C@H]3C1	32.4
C1C[C@@H]2CC[C@]23CCOC[C@@H]3C1	8.8
C1C[C@@H]2CC[C@@]23CCOC[C@H]3C1	0.0

**C11H10BrF (±0.6 kcal/mol)**

isomer	enthalpy above the lowest of these (kcal/mol)
C#C[C@@H](Br)CCc1ccc(F)cc1	34.7
CC#C[C@@H](Br)Cc1ccc(F)cc1	30.9
Fc1ccc(/C=C/[C@@H]2C[C@H]2Br)cc1	27.5
Fc1ccc(C2=CCC[C@@H]2Br)cc1	0.0
C#CCC[C@@H](Br)c1ccc(F)cc1	32.4

**C9H15Cl (±0.2 kcal/mol)**

isomer	enthalpy above the lowest of these (kcal/mol)
CC(C)(C)/C=C\[C@@H]1C[C@@H]1Cl	4.8
CC(C)(C)/C=C\[C@@H]1C[C@H]1Cl	3.7
CC(C)(C)/C=C/[C@@H]1C[C@H]1Cl	0.1
CC(C)(C)/C=C/[C@@H]1C[C@@H]1Cl	0.0

**C9H20N2Si (±0.2 kcal/mol)**

isomer	enthalpy above the lowest of these (kcal/mol)
C[Si](C)(C)N1CC[C@@H]2NCC[C@H]21	13.4
C[Si](C)(C)N1CC[C@@H]2NCC[C@@H]21	0.0

**C10H16O2 (±0.5 kcal/mol)**

isomer	enthalpy above the lowest of these (kcal/mol)
CC(=O)[C@@H]1C=CCC[C@H]1CCO	8.8
CC(=O)CC[C@@H](CC=O)C1CC1	23.0
CC(C)[C@@H]1C(=O)OC[C@H]1C1CC1	9.3
C=C[C@@H]1C[C@@H](C(C)(C)C)C(=O)O1	0.0
C=C[C@@H](C=O)C[C@H](C=C)COC	48.3